Heats of reaction, computed (gas phase, 298.15 K, from a machine-learned potential, ±2 kJ/mol):

reaction	type	ΔH (kJ/mol)	ΔG (kJ/mol)	log10 K
CS(=O)N1CCC(O)C1 ⇌ CS(=O)N1C=CCC1 + O	reverse of the addition of water to the C=C bond	47	-5	0.9
CS(=O)N1CCCC1O ⇌ CS(=O)N1C=CCC1 + O	reverse of the addition of water to the C=C bond	53	5	-0.9
CS(=O)N1CCC(Cl)C1 ⇌ CS(=O)N1C=CCC1 + Cl	reverse of the addition of hydrogen chloride to the C=C bond	53	6	-1.1
CS(=O)N1CCC(Br)C1Br ⇌ CS(=O)N1C=CCC1 + BrBr	reverse of the addition of bromine to the C=C bond	106	57	-10.0